Geometry of O=[N+]([O-])C#Cc1cc(O)ccc1NC[C@H]1CO[C@@H]2CNCC[C@@H]2C1, C17H21N3O4, computed (gas phase, Å, at the energy minimum):

Rotational constants (GHz): 0.321, 0.108, 0.086

45
O=[N+]([O-])C#Cc1cc(O)ccc1NC[C@H]1CO[C@@H]2CNCC[C@@H]2C1
O -1.923 -3.253 -3.927
H -0.456 -1.970 0.507
N -0.886 -3.408 -4.566
C 2.969 0.319 -1.550
C -1.754 2.545 2.973
H 6.289 0.135 -3.453
H -3.789 1.813 2.878
C 0.263 0.421 -0.477
H -0.049 1.818 1.901
N -2.829 0.811 4.410
O 5.688 -0.448 -3.919
C -1.059 1.470 2.134
H -1.779 2.100 0.201
O -0.330 -0.865 2.176
H 4.997 0.960 -1.745
C 1.935 -0.481 -2.050
H -0.027 -0.937 -2.029
H 0.970 0.439 0.354
C 3.468 -1.225 -3.813
C -2.235 -0.243 3.594
H 3.654 -1.822 -4.694
O -0.746 -4.135 -5.540
C -1.025 -1.170 0.976
C 4.474 -0.437 -3.289
H 2.803 0.931 -0.677
C -0.916 0.181 2.946
H -2.970 -0.519 2.836
C -3.030 2.030 3.633
H -1.972 3.417 2.350
H 0.236 1.427 -0.915
C -1.115 0.042 0.055
N 0.703 -0.566 -1.441
C -1.775 1.194 0.812
H -2.820 0.936 0.996
C 4.216 0.334 -2.158
C 2.209 -1.250 -3.206
H -2.029 -1.546 1.192
C 0.220 -2.686 -4.135
H -1.748 -0.227 -0.798
H -3.448 2.793 4.289
H -1.072 2.879 3.759
H -2.061 -1.125 4.209
C 1.168 -2.048 -3.745
H -2.221 1.011 5.196
H -0.199 0.357 3.751